Geometry (calculated, gas phase, Å, at the energy minimum)

CC#CC1=CCC[C@@H]1C(C)=O, C10H12O

Rotational constants (GHz): 1.605, 0.784, 0.580

23
CC#CC1=CCC[C@@H]1C(C)=O
C 3.49 0.61 -1.81
H 0.33 2.28 1.97
C 2.22 0.12 -1.28
H -0.54 3.22 0.73
C -0.07 -0.74 -0.32
H 3.51 0.54 -2.90
C -1.12 1.17 0.87
O -2.29 1.40 0.68
C -0.61 -0.26 1.03
H -0.78 -2.02 -1.88
C 1.17 -0.29 -0.86
H 3.65 1.65 -1.53
H -1.33 -2.06 1.94
C -2.15 -1.83 -0.05
C -1.73 -1.26 1.32
H 0.74 2.06 0.28
C -0.09 2.26 0.96
H -3.01 -1.30 -0.46
H 0.18 -0.27 1.78
H 4.32 0.02 -1.42
H -2.41 -2.89 0.00
C -0.93 -1.59 -0.90
H -2.56 -0.79 1.84

CC#C[C@@H]1CCC=C1C(C)C, C11H16

Rotational constants (GHz): 1.252, 0.829, 0.565

27
CC#C[C@@H]1CCC=C1C(C)C
C 0.85 -3.21 2.40
H -2.33 2.37 -0.62
H -3.21 -0.58 -0.40
C 0.52 1.90 -0.81
H -1.33 0.05 1.09
H -1.66 2.52 1.00
C 2.27 0.30 -0.79
H 0.86 -4.22 2.00
H -1.71 -1.35 -0.92
H 2.73 0.39 0.19
H 1.71 -3.09 3.05
H -2.33 0.06 -1.79
C 0.89 -1.41 0.44
H 2.95 -0.26 -1.43
C 0.87 -2.22 1.33
H 0.04 2.87 -0.81
H 1.93 1.72 -2.42
C 1.92 1.69 -1.33
C 0.91 -0.40 -0.62
C -2.21 -0.39 -0.80
H -3.18 1.65 0.75
H 2.62 2.45 -0.98
C -0.05 0.76 -0.41
H 0.63 -0.90 -1.56
C -1.43 0.55 0.12
H -0.05 -3.10 3.01
C -2.19 1.85 0.32